Acidities of NC(=O)c1cc(F)cc(C=O)c1, computed (gas phase, 298.15 K, ±2 kJ/mol):

ion formed: atom; deprotonation enthalpy (kJ/mol)
[NH-]C(=O)c1cc(F)cc(C=O)c1: N; 1435.3